Computed enthalpies of isomers (isolated molecules, 298.15 K)

**C7H10OS (±0.19 kcal/mol)**

isomer	enthalpy above the lowest of these (kcal/mol)
CS/C=C/C=C\C=C/O	0.0
CS/C=C/C=C/C=C/O	0.8
CS/C=C/C=C/C=C\O	0.9
CS/C=C/C=C\C=C\O	1.9

**C7H7NOS (±0.2 kcal/mol)**

isomer	enthalpy above the lowest of these (kcal/mol)
O/N=C\Sc1ccccc1	0.0
O/N=C/Sc1ccccc1	3.0

**C10H11ClO (±0.2 kcal/mol)**

isomer	enthalpy above the lowest of these (kcal/mol)
OCC/C=C/c1cccc(Cl)c1	0.0
OCC/C=C\c1cccc(Cl)c1	2.5

**C15H27N5 (±0.9 kcal/mol)**

isomer	enthalpy above the lowest of these (kcal/mol)
C[C@H]([C@H]1CC[C@]2(C(C)(C)C)CCCN[C@H]12)n1cnnn1	0.0
CC(C)(C)[C@H](CC[C@@H]1CC[C@H]2CN[C@H]2C1)c1nn[nH]n1	12.0

**C7H8O (±0.18 kcal/mol)**

isomer	enthalpy above the lowest of these (kcal/mol)
C#C/C=C(\O)CC=C	0.0
C#C/C=C(/O)CC=C	2.5

**C10H12O2 (±0.2 kcal/mol)**

isomer	enthalpy above the lowest of these (kcal/mol)
CO[C@H]1O[C@@H]1c1ccc(C)cc1	0.0
CO[C@H]1O[C@H]1c1ccc(C)cc1	1.1

**C12H10N4O4 (±0.3 kcal/mol)**

isomer	enthalpy above the lowest of these (kcal/mol)
O=Cc1nc(O)cnc1[C@H](/C=N/O)Oc1ccccn1	0.0
O=Cc1nc(O)cnc1[C@H](/C=N\O)Oc1ccccn1	0.5

**C12H22F2N2O2Si (±0.3 kcal/mol)**

isomer	enthalpy above the lowest of these (kcal/mol)
C[C@H]1[C@H](C(N)=O)CN[C@H](C=O)[C@]1(C(F)F)[Si](C)(C)C	0.0
C[C@H]1[C@H](C(N)=O)CN[C@@H](C=O)[C@@]1(C(F)F)[Si](C)(C)C	1.6
C[C@H]1[C@H](C(N)=O)CN[C@H](C=O)[C@@]1(C(F)F)[Si](C)(C)C	2.3
C[C@H]1[C@H](C(N)=O)CN[C@@H](C=O)[C@]1(C(F)F)[Si](C)(C)C	3.4